**Computed geometry (gas phase, Å, at the energy minimum)**

**O=C(C[C@H]1CC[C@H]([N+](=O)[O-])OC1)[C@H]1CCCc2ccccc2N1, C17H22N2O4**

Rotational constants (GHz): 0.613, 0.095, 0.089

45
O=C(C[C@H]1CC[C@H]([N+](=O)[O-])OC1)[C@H]1CCCc2ccccc2N1 C17H22N2O4
O -1.3628 0.3306 -1.3873
C -0.7831 0.4177 -0.3254
C 0.0809 1.6110 0.0143
C 0.3223 2.5375 -1.1669
C 0.9627 3.8536 -0.6950
C 1.8360 4.4398 -1.7960
C 2.9689 3.4493 -2.0501
N 3.5135 3.7290 -3.4522
O 3.1625 3.0085 -4.3667
O 4.2354 4.7103 -3.5444
O 2.5980 2.1321 -1.9217
C 1.2183 1.8898 -2.2259
C -0.8899 -0.6786 0.7205
C -1.2664 -0.1155 2.0954
C -1.6960 -1.2348 3.0394
C -0.7734 -2.4515 2.9704
C -1.0752 -3.4125 1.8366
C -0.8758 -4.7769 2.0599
C -1.1743 -5.7396 1.1066
C -1.6979 -5.3358 -0.1167
C -1.8952 -3.9885 -0.3691
C -1.5855 -3.0155 0.5887
N -1.8397 -1.6729 0.2781
H 1.0328 1.2557 0.4222
H -0.4095 2.1506 0.8301
H -0.6374 2.7495 -1.6399
H 0.1940 4.5637 -0.3938
H 1.5856 3.6655 0.1832
H 2.2582 5.4042 -1.5255
H 1.2509 4.5782 -2.7070
H 3.8239 3.6293 -1.4040
H 1.1119 0.8094 -2.2435
H 0.9951 2.2615 -3.2252
H 0.1186 -1.1141 0.7899
H -2.0792 0.6062 1.9847
H -0.4073 0.4137 2.5141
H -1.7124 -0.8467 4.0584
H -2.7127 -1.5438 2.7977
H 0.2684 -2.1170 2.9222
H -0.8591 -3.0168 3.8986
H -0.4891 -5.0856 3.0234
H -1.0116 -6.7862 1.3189
H -1.9464 -6.0646 -0.8751
H -2.2919 -3.6684 -1.3246
H -2.0662 -1.5315 -0.6972

**O=C(C[C@H]1CC[C@H]([N+](=O)[O-])OC1)[C@@H]1CCCc2ccccc2N1, C17H22N2O4**

Rotational constants (GHz): 0.642, 0.093, 0.089

45
O=C(C[C@H]1CC[C@H]([N+](=O)[O-])OC1)[C@@H]1CCCc2ccccc2N1 C17H22N2O4
O 0.8905 1.5233 -1.1782
C 0.8571 0.4826 -0.5562
C 1.5633 0.3422 0.7741
C 1.8707 1.6820 1.4276
C 0.5755 2.4604 1.7358
C 0.7135 3.2443 3.0347
C 0.9681 2.2466 4.1601
N 1.6017 3.0186 5.3185
O 2.8112 2.9827 5.4445
O 0.8251 3.6640 6.0055
O 1.7620 1.1831 3.7967
C 2.6575 1.4838 2.7212
C 0.0749 -0.7171 -1.0740
C 0.8817 -2.0124 -0.9970
C 0.0531 -3.2534 -1.3034
C -0.5538 -3.2751 -2.7074
C -1.7399 -2.3749 -2.9171
C -2.9710 -2.9030 -3.3013
C -4.0535 -2.0854 -3.6071
C -3.9083 -0.7058 -3.5313
C -2.6972 -0.1604 -3.1248
C -1.6150 -0.9825 -2.8084
N -0.3833 -0.4219 -2.4193
H 0.9648 -0.2790 1.4460
H 2.4882 -0.2127 0.5876
H 2.4837 2.2693 0.7418
H 0.3265 3.1230 0.9109
H -0.2553 1.7564 1.8405
H 1.5474 3.9448 2.9657
H -0.1794 3.8200 3.2658
H 0.0457 1.8592 4.5845
H 3.2494 2.3625 2.9761
H 3.3310 0.6323 2.6600
H -0.7777 -0.8135 -0.3783
H 1.3057 -2.1178 0.0028
H 1.7104 -1.9363 -1.7053
H -0.7441 -3.3534 -0.5616
H 0.6994 -4.1258 -1.1921
H 0.2252 -2.9967 -3.4239
H -0.8576 -4.2952 -2.9444
H -3.0710 -3.9777 -3.3872
H -4.9938 -2.5214 -3.9120
H -4.7365 -0.0547 -3.7728
H -2.5827 0.9134 -3.0431
H -0.3634 0.5814 -2.5542

**O=C(C[C@H]1CC[C@@H]([N+](=O)[O-])OC1)[C@H]1CCCc2ccccc2N1, C17H22N2O4**

Rotational constants (GHz): 0.804, 0.089, 0.085

45
O=C(C[C@H]1CC[C@@H]([N+](=O)[O-])OC1)[C@H]1CCCc2ccccc2N1 C17H22N2O4
O 1.5037 -0.0018 0.8583
C 0.5007 -0.0523 0.1793
C 0.2594 -1.1624 -0.8194
C 1.4086 -2.1516 -0.9264
C 1.4850 -3.0920 0.2718
C 2.6264 -4.0761 0.0638
C 2.4918 -4.7919 -1.2689
N 1.3923 -5.8661 -1.1241
O 1.6192 -6.7373 -0.2999
O 0.3939 -5.7859 -1.8154
O 2.2508 -3.9774 -2.3464
C 1.2359 -2.9780 -2.1887
C -0.5664 1.0267 0.2717
C -1.9589 0.4305 0.5061
C -2.9453 1.5149 0.9293
C -2.8223 2.7848 0.0874
C -1.7238 3.7337 0.5266
C -1.9429 5.1056 0.3817
C -1.0270 6.0560 0.8087
C 0.1520 5.6313 1.4114
C 0.4016 4.2767 1.5553
C -0.5167 3.3166 1.1137
N -0.2123 1.9635 1.3131
H 0.0545 -0.6887 -1.7857
H -0.6640 -1.6803 -0.5448
H 2.3481 -1.5971 -0.9906
H 1.6393 -2.5289 1.1900
H 0.5363 -3.6315 0.3680
H 3.5743 -3.5370 0.0354
H 2.6843 -4.8166 0.8578
H 3.3726 -5.3852 -1.4998
H 0.2567 -3.4607 -2.1952
H 1.3260 -2.3590 -3.0788
H -0.5652 1.5261 -0.7087
H -2.3058 -0.0464 -0.4132
H -1.9014 -0.3398 1.2789
H -3.9580 1.1192 0.8462
H -2.7834 1.7649 1.9776
H -2.6967 2.5131 -0.9661
H -3.7601 3.3382 0.1392
H -2.8742 5.4288 -0.0669
H -1.2352 7.1085 0.6840
H 0.8793 6.3499 1.7619
H 1.3244 3.9406 2.0117
H 0.7425 1.8146 1.6100

**O=C(C[C@H]1CC[C@@H]([N+](=O)[O-])OC1)[C@@H]1CCCc2ccccc2N1, C17H22N2O4**

Rotational constants (GHz): 0.782, 0.092, 0.088

45
O=C(C[C@H]1CC[C@@H]([N+](=O)[O-])OC1)[C@@H]1CCCc2ccccc2N1 C17H22N2O4
O 1.0266 0.0118 1.4549
C 0.2018 -0.1736 0.5862
C -1.2487 -0.4524 0.9239
C -1.6663 0.1546 2.2552
C -1.6491 1.6790 2.2311
C -2.1050 2.2026 3.5849
C -3.4502 1.6119 3.9713
N -4.5388 2.3419 3.1564
O -5.2027 1.7085 2.3569
O -4.6461 3.5363 3.3829
O -3.5519 0.2510 3.8322
C -3.0652 -0.3161 2.6083
C 0.5744 -0.1100 -0.8906
C 0.2704 -1.4429 -1.5848
C 0.1659 -1.2960 -3.1034
C 1.2586 -0.3933 -3.6805
C 2.6101 -0.7186 -3.1172
C 3.5879 -1.3599 -3.8710
C 4.8466 -1.6364 -3.3477
C 5.1294 -1.2688 -2.0377
C 4.1583 -0.6497 -1.2621
C 2.8951 -0.3693 -1.7880
N 1.9599 0.3262 -1.0063
H -1.8898 -0.0971 0.1129
H -1.3652 -1.5406 0.9559
H -0.9699 -0.1865 3.0239
H -0.6488 2.0499 2.0104
H -2.3170 2.0394 1.4411
H -1.3951 1.8927 4.3529
H -2.1750 3.2875 3.6090
H -3.7182 1.8562 4.9956
H -3.7624 -0.0747 1.8039
H -3.0880 -1.3901 2.7807
H -0.0977 0.6497 -1.3156
H -0.6639 -1.8544 -1.2029
H 1.0624 -2.1463 -1.3222
H 0.2306 -2.2872 -3.5551
H -0.8130 -0.8876 -3.3639
H 1.0264 0.6486 -3.4433
H 1.2748 -0.4791 -4.7667
H 3.3598 -1.6294 -4.8948
H 5.5942 -2.1258 -3.9546
H 6.1018 -1.4724 -1.6119
H 4.3734 -0.3793 -0.2358
H 2.3195 0.4896 -0.0744

**CS/C(C)=C\C(N)=O, C5H9NOS**

Rotational constants (GHz): 3.187, 1.044, 0.817

17
CS/C(C)=C\C(N)=O C5H9NOS
C 1.3027 -0.1794 -2.1644
S 0.2825 -1.0190 -0.9375
C 0.3420 0.0941 0.4301
C 1.6420 0.8125 0.6521
C -0.6672 0.2375 1.3077
C -2.0454 -0.3198 1.3547
N -2.5387 -0.9694 0.2703
O -2.7045 -0.1734 2.3726
H 2.3380 -0.1109 -1.8452
H 0.9078 0.8065 -2.3936
H 1.2481 -0.8004 -3.0552
H 1.8350 1.5327 -0.1426
H 1.6126 1.3505 1.5964
H 2.4744 0.1088 0.6708
H -0.4775 0.8522 2.1779
H -2.0477 -0.9824 -0.6053
H -3.5041 -1.2401 0.3112